**Computed conformers of C[S@@](=O)CSCCN (gas phase, atoms numbered as in the SMILES, hydrogens last, from a machine-learned potential, ±0.4 kJ/mol)**

conformer: shape, ΔE (kJ/mol)
1: C1-S2-C4-S5 -59°; S2-C4-S5-C6 -79°; C4-S5-C6-C7 -75°; S5-C6-C7-N8 -62°; C6-C7-N8-H18 -180°, 0.00
2: C1-S2-C4-S5 -179°; S2-C4-S5-C6 120°; C4-S5-C6-C7 -76°; S5-C6-C7-N8 71°; C6-C7-N8-H18 -86°; hydrogen bond N8-H···O3 1.98 Å, 1.17
3: C1-S2-C4-S5 74°; S2-C4-S5-C6 74°; C4-S5-C6-C7 81°; S5-C6-C7-N8 -72°; C6-C7-N8-H18 170°, 2.98
4: C1-S2-C4-S5 -61°; S2-C4-S5-C6 -76°; C4-S5-C6-C7 -157°; S5-C6-C7-N8 70°; C6-C7-N8-H18 -179°, 3.61
5: C1-S2-C4-S5 73°; S2-C4-S5-C6 76°; C4-S5-C6-C7 79°; S5-C6-C7-N8 179°; C6-C7-N8-H18 -171°, 4.85